Conformers (computed, isolated molecules, atoms numbered as in the SMILES, hydrogens last, ±0.004 eV):

**C=Cc1cccnc1F**

conformer: shape, energy above the lowest (eV)
1: C1-C2-C3-C4 21°, 0.000
2: C1-C2-C3-C4 -179°, 0.007

**CC#CC(=O)[C@@H]1CO1**

1: C3-C4-C6-C7 39°, 0.000
2: C3-C4-C6-C7 125°, 0.169

**C=C[C@@H](c1ccccc1)c1ccc(F)cc1**

1: C1-C2-C3-C4 -4°; C2-C3-C4-C5 89°; C2-C3-C10-C11 153°, 0.000
2: C1-C2-C3-C4 117°; C2-C3-C4-C5 168°; C2-C3-C10-C11 102°, 0.029
3: C1-C2-C3-C4 115°; C2-C3-C4-C5 -9°; C2-C3-C10-C11 101°, 0.029